## Calculated conformers (gas phase, atoms numbered as in the SMILES, hydrogens last, machine-learned potential, ±0.004 eV)

### C#CC(=O)CCC(=O)C#CC

conformer,shape,ΔE (eV)
1,C2-C3-C5-C6 171°; C3-C5-C6-C7 -70°; C5-C6-C7-O8 -9°,0.000
2,C2-C3-C5-C6 -170°; C3-C5-C6-C7 70°; C5-C6-C7-O8 7°,0.000
3,C2-C3-C5-C6 -180°; C3-C5-C6-C7 -179°; C5-C6-C7-O8 1°,0.019

### C#CC(=O)CCC(=O)C(F)(F)F

conformer,shape,ΔE (eV)
1,C2-C3-C5-C6 -176°; C3-C5-C6-C7 68°; C5-C6-C7-O8 14°; C6-C7-C9-F10 -177°,0.000
2,C2-C3-C5-C6 -180°; C3-C5-C6-C7 180°; C5-C6-C7-O8 0°; C6-C7-C9-F10 60°,0.034
3,C2-C3-C5-C6 178°; C3-C5-C6-C7 176°; C5-C6-C7-O8 -6°; C6-C7-C9-F10 172°,0.035